# Calculated acidities (isolated molecules, 298.15 K, ±0.5 kcal/mol)

## CCCNc1cccc(CC)c1

| ion formed | atom | deprotonation enthalpy (kcal/mol) |
| --- | --- | --- |
| CCC[N-]c1cccc(CC)c1 | N | 363.1 |

## CCCNc1cccc(CN)c1

| ion formed | atom | deprotonation enthalpy (kcal/mol) |
| --- | --- | --- |
| CCC[N-]c1cccc(CN)c1 | N | 360.4 |
| CCCNc1cccc(C[NH-])c1 | N | 391.7 |

## CCCNc1cccc(Cl)c1

| ion formed | atom | deprotonation enthalpy (kcal/mol) |
| --- | --- | --- |
| CCC[N-]c1cccc(Cl)c1 | N | 356.4 |

## CCCNc1cccc(F)c1

| ion formed | atom | deprotonation enthalpy (kcal/mol) |
| --- | --- | --- |
| CCC[N-]c1cccc(F)c1 | N | 358.2 |

## CCCNc1cccc(NC(C)=O)c1

| ion formed | atom | deprotonation enthalpy (kcal/mol) |
| --- | --- | --- |
| CCCNc1cccc([N-]C(C)=O)c1 | N | 350.2 |
| CCC[N-]c1cccc(NC(C)=O)c1 | N | 360.0 |
| [CH2-]C(=O)Nc1cccc(NCCC)c1 | C | 367.8 |

## CCCNc1cccc(O)c1

| ion formed | atom | deprotonation enthalpy (kcal/mol) |
| --- | --- | --- |
| CCCNc1cccc([O-])c1 | O | 350.3 |
| CCC[N-]c1cccc(O)c1 | N | 361.3 |

## CCCNc1cccc(OC(C)=O)c1

| ion formed | atom | deprotonation enthalpy (kcal/mol) |
| --- | --- | --- |
| CCC[N-]c1cccc(OC(C)=O)c1 | N | 356.1 |
| [CH2-]C(=O)Oc1cccc(NCCC)c1 | C | 362.3 |

## CCCNc1cccc(OC)c1

| ion formed | atom | deprotonation enthalpy (kcal/mol) |
| --- | --- | --- |
| CCC[N-]c1cccc(OC)c1 | N | 361.9 |